# Tautomers, calculated (isolated molecules, 298.15 K, ±0.02 eV)

tautomer A	tautomer B	ΔH (A to B) (eV)	ΔG (A to B) (eV)
CC=CC(=O)CCC	C=CCC(=O)CCC	0.181	0.193
CC=CC(=O)CCC	C=CC=C(O)CCC	0.439	0.460
CC=CC(=O)CCC	CC=CC(O)=CCC	0.414	0.426
CC=CC(=O)CCC	C=CCC(O)=CCC	0.623	0.637
C#CCN(C)C(=O)CC(=O)O	C#CCN(C)C(O)=CC(=O)O	0.236	0.281
C#CCN(C)C(=O)CC(=O)O	C#CCN(C)C(=O)C=C(O)O	0.337	0.368
C#CC(C)CCC=O	C#CC(C)CC=CO	0.370	0.389
O=C(O)C1CCCC(Cl)O1	OC(O)=C1CCCC(Cl)O1	1.080	1.044
Cc1ccc(C(C=O)C=CC(N)=O)cc1	Cc1ccc(C(C=CC(=N)O)=CO)cc1	0.410	0.446
Cc1ccc(C(C=O)C=CC(N)=O)cc1	Cc1ccc(C(C=O)=CC=C(N)O)cc1	0.425	0.448
Cc1ccc(C(C=O)C=CC(N)=O)cc1	Cc1ccc(C(C=CC(N)=O)=CO)cc1	-0.070	-0.055
Cc1ccc(C(C=O)C=CC(N)=O)cc1	Cc1ccc(C(C=O)=CCC(N)=O)cc1	-0.198	-0.157
CC(C)(C)c1c[nH]c(S(C)(=O)=O)n1	CC(C)(C)c1cnc(S(C)(=O)=O)[nH]1	0.039	0.039